Distorted molecules: calculated positions (Å) and forces (meV/Å, ±9); atoms in the order of the SMILES, hydrogens last

C=CC(=C=O)Cc1ccc(N)cc1

Energy above the relaxed shape: 5579 meV

atom x y z Fx Fy Fz
C1 -2.064 2.431 2.814 -3746 3064 7261
C2 -2.057 2.726 1.597 2910 -1258 -8734
C3 -1.182 1.651 0.787 -621 226 3938
C4 -0.874 1.846 -0.401 -496 3668 -11181
O5 -0.870 2.177 -1.623 587 -1857 5858
C6 -0.422 0.448 1.332 -2420 -1298 1796
C7 0.327 -0.392 0.307 -8910 -1567 -310
C8 1.530 -0.148 -0.077 5334 2249 2415
C9 2.239 -0.892 -0.947 -3585 -3715 -3991
C10 1.383 -1.870 -1.743 7418 2398 1227
N11 2.152 -2.646 -2.735 -9618 -2234 5387
C12 0.090 -2.064 -1.347 2630 -5894 -7679
C13 -0.546 -1.373 -0.524 -3022 4296 8069
H14 -2.715 3.310 3.394 1765 -2635 -620
H15 -1.757 1.537 3.373 84 667 -661
H16 -2.378 3.570 0.824 354 -1622 2664
H17 -1.355 -0.194 1.742 2419 919 -302
H18 0.233 0.791 2.157 -335 -443 -250
H19 2.122 0.516 0.611 -588 -221 -915
H20 3.248 -0.773 -1.178 1370 245 -240
H21 2.927 -2.276 -2.950 6720 3345 -2680
H22 1.456 -2.960 -3.355 304 -557 -1678
H23 -0.335 -2.877 -1.983 -454 528 845
H24 -1.596 -1.800 -0.234 1902 1698 -217

C=C(C)[C@@H]1C=CCC[C@@H]1c1ccc(C#N)cc1

Energy above the relaxed shape: 9267 meV

atom x y z Fx Fy Fz
C1 -2.049 1.711 0.751 -7326 3392 9974
C2 -1.284 1.348 -0.090 7876 -3068 -10472
C3 -0.369 2.312 -0.702 3365 -913 -5806
C4 -1.317 0.072 -0.914 -1038 -3900 2436
C5 -2.813 -0.593 -0.794 7115 -1546 2643
C6 -3.059 -1.725 -0.151 -3978 908 -2214
C7 -2.211 -2.462 0.702 5001 -468 -1412
C8 -0.828 -1.732 0.954 -3898 2585 4464
C9 -0.290 -1.053 -0.253 -288 -314 -979
C10 1.085 -0.512 -0.123 1726 1510 2653
C11 1.507 0.140 1.248 2668 -1763 -7864
C12 2.771 0.660 1.269 -384 -442 -2661
C13 3.620 0.668 0.099 3910 3889 8346
C14 5.027 1.159 0.171 -27998 -12125 -3979
N15 5.924 1.584 0.330 26221 12088 4338
C16 3.214 0.013 -0.859 3274 -3036 -13842
C17 2.059 -0.502 -1.172 -8106 -3514 1261
H18 -2.728 0.985 1.177 -527 216 32
H19 -1.999 2.699 1.302 9 -1233 -949
H20 -0.284 3.173 -0.183 -199 3079 1422
H21 0.779 2.103 -0.982 -2229 -642 1354
H22 -0.603 2.505 -1.892 -303 -78 2933
H23 -0.991 0.091 -1.991 -531 712 1134
H24 -3.301 -0.138 -1.481 -4457 2562 -3861
H25 -4.134 -2.062 -0.299 1321 29 377
H26 -1.850 -3.428 0.343 -783 -276 -628
H27 -2.658 -2.658 1.583 -1427 -596 3158
H28 -1.228 -0.883 1.694 1161 -1265 -1065
H29 -0.266 -2.385 1.652 548 419 -1128
H30 -0.295 -1.970 -0.840 435 444 -1645
H31 0.897 0.181 2.012 -3035 76 3668
H32 3.138 1.151 2.064 1052 1495 2984
H33 3.826 -0.049 -2.087 -655 445 4039
H34 1.665 -1.082 -2.093 1478 1330 1289

C=C(C)COC(=O)OCOC

Energy above the relaxed shape: 1285 meV

atom x y z Fx Fy Fz
C1 -2.635 1.401 2.001 -3387 4345 9291
C2 -2.030 0.331 1.879 3269 -5352 -2655
C3 -1.563 -0.675 2.885 -181 257 151
C4 -1.769 0.009 0.443 383 -785 -370
O5 -0.351 -0.213 0.296 40 -35 -119
C6 0.017 -0.555 -0.936 25 22 56
O7 -0.710 -0.666 -1.885 -5 -4 -20
O8 1.341 -0.769 -0.917 20 -20 -51
C9 1.934 -0.991 -2.202 12 22 23
O10 2.270 0.195 -2.817 -23 -30 -1
C11 3.322 0.879 -2.157 19 -4 1
H12 -2.922 1.672 3.236 700 -593 -3373
H13 -2.998 2.154 1.453 -854 2096 -2804
H14 -1.820 -0.365 3.896 -22 28 4
H15 -0.484 -0.806 2.821 -26 45 -44
H16 -2.019 -1.649 2.694 -12 65 -39
H17 -2.076 0.818 -0.216 33 -44 21
H18 -2.288 -0.902 0.140 12 -29 -68
H19 1.229 -1.506 -2.844 3 3 0
H20 2.815 -1.595 -1.980 1 -2 -6
H21 3.555 1.751 -2.758 0 5 -5
H22 3.022 1.192 -1.158 -7 10 15
H23 4.207 0.242 -2.082 1 0 -7

CC(=O)OC=C=CC(F)(F)F

Energy above the relaxed shape: 2231 meV

atom x y z Fx Fy Fz
C1 -1.908 -2.254 1.578 -3091 -2827 -1599
C2 -0.664 -1.530 1.665 3157 -2451 1724
O3 0.280 -1.884 2.428 -2679 2039 -2598
O4 -0.686 -0.561 0.747 671 730 -95
C5 0.502 0.146 0.632 -674 -3353 3118
C6 0.638 1.062 -0.193 1346 7225 -6331
C7 0.840 2.152 -1.074 -1655 -3487 5689
C8 1.401 2.065 -2.358 -1180 -5689 -4336
F9 0.516 2.331 -3.370 1119 482 1199
F10 1.656 0.532 -2.681 -126 3778 1046
F11 2.495 2.685 -2.528 1244 789 -472
H12 -2.299 -2.731 0.489 1854 1234 2753
H13 -2.001 -3.021 2.366 313 254 -614
H14 -2.714 -1.578 1.739 -677 789 286
H15 1.224 -0.217 1.340 522 176 56
H16 0.623 3.143 -0.727 -144 310 174